Calculated loss of hydrogen chloride by substituent (isolated molecules, 298.15 K, machine-learned potential, ±0.6 kcal/mol)

substituent: molecule | product | reaction enthalpy (kcal/mol)
- carboxy: COC(=O)CC(Cl)C(=O)O | COC(=O)C=CC(=O)O + Cl | 10.4
- silyl: COC(=O)CC([SiH3])Cl | COC(=O)C=C[SiH3] + Cl | 11.0
- formyl: COC(=O)CC(Cl)C=O | COC(=O)C=CC=O + Cl | 12.0
- tert-butyl: COC(=O)CC(Cl)C(C)(C)C | COC(=O)C=CC(C)(C)C + Cl | 12.7
- carbamoyl: COC(=O)CC(Cl)C(N)=O | COC(=O)C=CC(N)=O + Cl | 13.5
- H: COC(=O)CCCl | C=CC(=O)OC + Cl | 14.0